Bond dissociation enthalpies of O=C(OC1CCC2CCCC2C1)c1cccc2nnccc12, computed (gas phase, 298.15 K, ±0.03 eV)

| bond | radicals formed | bond dissociation enthalpy (eV) |
| --- | --- | --- |
| C-H | O=C(OC1CCC2CCCC2C1)c1cc[c]c2nnccc12 + [H] (hydrogen atom) | 5.009 |
| C-H | O=C(OC1CCC2CCCC2C1)c1c[c]cc2nnccc12 + [H] (hydrogen atom) | 4.911 |
| C-H | O=C(OC1CCC2CCCC2C1)c1[c]ccc2nnccc12 + [H] (hydrogen atom) | 4.908 |
| C-H | O=C(OC1CCC2CCCC2C1)c1cccc2nnc[c]c12 + [H] (hydrogen atom) | 4.852 |
| C-H | O=C(OC1CCC2CCCC2C1)c1cccc2nn[c]cc12 + [H] (hydrogen atom) | 4.803 |
| C-C | O=[C]OC1CCC2CCCC2C1 + [c]1cccc2nnccc12 | 4.597 |
| C-O | O=[C]c1cccc2nnccc12 + [O]C1CCC2CCCC2C1 | 4.364 |
| C-H | O=C(O[C]1CCC2CCCC2C1)c1cccc2nnccc12 + [H] (hydrogen atom) | 4.351 |
| C-H | O=C(OC1[CH]C2CCCC2CC1)c1cccc2nnccc12 + [H] (hydrogen atom) | 4.348 |
| C-H | O=C(OC1[CH]CC2CCCC2C1)c1cccc2nnccc12 + [H] (hydrogen atom) | 4.339 |
| C-H | O=C(OC1C[CH]C2CCCC2C1)c1cccc2nnccc12 + [H] (hydrogen atom) | 4.281 |
| C-H | O=C(OC1CCC2CC[CH]C2C1)c1cccc2nnccc12 + [H] (hydrogen atom) | 4.240 |
| C-H | O=C(OC1CCC2[CH]CCC2C1)c1cccc2nnccc12 + [H] (hydrogen atom) | 4.197 |
| C-H | O=C(OC1CCC2C[CH]CC2C1)c1cccc2nnccc12 + [H] (hydrogen atom) | 4.188 |
| C-H | O=C(OC1CC[C]2CCCC2C1)c1cccc2nnccc12 + [H] (hydrogen atom) | 4.119 |
| C-H | O=C(OC1CCC2CCC[C]2C1)c1cccc2nnccc12 + [H] (hydrogen atom) | 4.102 |
| C-O | [O]C(=O)c1cccc2nnccc12 + [CH]1CCC2CCCC2C1 | 3.987 |